Conformers, computed (isolated molecules, atoms numbered as in the SMILES, hydrogens last, ±0.004 eV)

**NC(=O)[C@@H]1CCCC[C@@H]2CCCN[C@H]2C1**

conformer: shape | energy above the lowest (eV)
- 1: H16-N1-C2-O3 176°; N1-C2-C4-C5 120°; C8 on C9 equatorial; C15 on C14 equatorial; hydrogen bond N1-H···N13 2.13 Å | 0.000
- 2: H16-N1-C2-O3 -5°; N1-C2-C4-C5 -133°; C8 on C9 equatorial; C15 on C14 equatorial | 0.090
- 3: H16-N1-C2-O3 178°; N1-C2-C4-C5 21°; C8 on C9 equatorial; C15 on C14 equatorial | 0.127
- 4: H16-N1-C2-O3 13°; N1-C2-C4-C5 -150°; C8 on C9 equatorial; C15 on C14 equatorial | 0.157

**NC(=O)C1CCCCCC1**

- 1: H11-N1-C2-O3 -174°; N1-C2-C4-C5 111° | 0.000
- 2: H11-N1-C2-O3 -176°; N1-C2-C4-C5 152° | 0.001
- 3: H11-N1-C2-O3 7°; N1-C2-C4-C5 -136° | 0.002
- 4: H11-N1-C2-O3 -170°; N1-C2-C4-C5 -42° | 0.038
- 5: H11-N1-C2-O3 176°; N1-C2-C4-C5 86° | 0.100

**NC(=O)[C@@H]1CCCCC[C@@H]1Cl**

- 1: H12-N1-C2-O3 6°; N1-C2-C4-C5 91° | 0.000
- 2: H12-N1-C2-O3 9°; N1-C2-C4-C5 -165° | 0.048
- 3: H12-N1-C2-O3 -10°; N1-C2-C4-C5 55° | 0.053
- 4: H12-N1-C2-O3 163°; N1-C2-C4-C5 -172° | 0.081
- 5: H12-N1-C2-O3 -5°; N1-C2-C4-C5 -154° | 0.121

**NC(=O)[C@@H]1CCCCCO1**

- 1: H11-N1-C2-O3 -176°; N1-C2-C4-C5 122° | 0.000
- 2: H11-N1-C2-O3 -8°; N1-C2-C4-C5 140° | 0.028
- 3: H11-N1-C2-O3 -178°; N1-C2-C4-C5 123° | 0.039
- 4: H11-N1-C2-O3 1°; N1-C2-C4-C5 126° | 0.064
- 5: H11-N1-C2-O3 -174°; N1-C2-C4-C5 120° | 0.122

**NC(=O)[C@@H]1CCCCNC1**

- 1: H11-N1-C2-O3 175°; N1-C2-C4-C5 96°; hydrogen bond N1-H···N9 2.00 Å | 0.000
- 2: H11-N1-C2-O3 159°; N1-C2-C4-C5 142°; hydrogen bond N1-H···N9 2.02 Å | 0.017
- 3: H11-N1-C2-O3 -177°; N1-C2-C4-C5 91°; hydrogen bond N1-H···N9 2.05 Å | 0.095
- 4: H11-N1-C2-O3 173°; N1-C2-C4-C5 35° | 0.118
- 5: H11-N1-C2-O3 -6°; N1-C2-C4-C5 -163° | 0.126

**NC(=O)[C@@H]1CCCCN[C@@H]1Oc1ccccc1[C@@H](O)n1ncnn1**

- 1: H25-N1-C2-O3 -160°; N1-C2-C4-C5 14°; N9-C10-O11-C12 83°; C10-O11-C12-C13 81°; C16-C17-C18-O19 173°; hydrogen bond N9-H···N21 2.29 Å; hydrogen bond O19-H···N9 1.83 Å | 0.000
- 2: H25-N1-C2-O3 0°; N1-C2-C4-C5 -152°; N9-C10-O11-C12 58°; C10-O11-C12-C13 26°; C16-C17-C18-O19 130°; hydrogen bond N9-H···N24 2.27 Å; hydrogen bond O19-H···O3 2.08 Å | 0.025
- 3: H25-N1-C2-O3 170°; N1-C2-C4-C5 -91°; N9-C10-O11-C12 166°; C10-O11-C12-C13 -12°; C16-C17-C18-O19 106°; hydrogen bond O19-H···O3 1.88 Å | 0.093
- 4: H25-N1-C2-O3 -11°; N1-C2-C4-C5 60°; N9-C10-O11-C12 69°; C10-O11-C12-C13 27°; C16-C17-C18-O19 125°; hydrogen bond N1-H···N9 2.19 Å; hydrogen bond O19-H···O3 2.23 Å | 0.098
- 5: H25-N1-C2-O3 17°; N1-C2-C4-C5 -169°; N9-C10-O11-C12 98°; C10-O11-C12-C13 -37°; C16-C17-C18-O19 -78°; hydrogen bond N1-H···N21 2.29 Å | 0.168